Calculated proton affinities (isolated molecules, 298.15 K, machine-learned potential, ±2 kJ/mol)

CCC(C)CSC:

ion formed: atom | proton affinity (kJ/mol)
CCC(C)C[SH+]C: S | 856

CC(=O)Nc1cc(C(F)(F)F)c(S(C)(=O)=O)o1:

CC(=[OH+])Nc1cc(C(F)(F)F)c(S(C)(=O)=O)o1: O | 841
CC(=O)Nc1cc(C(F)(F)F)c(S(C)(=O)=[OH+])o1: O | 809

Fc1c[nH]c(Cc2ccccc2)n1:

Fc1c[nH]c(Cc2ccccc2)[nH+]1: N | 939

COCS(=O)(=O)NCC(=O)O:

COCS(=O)(=O)NCC(O)=[OH+]: O | 856
C[OH+]CS(=O)(=O)NCC(=O)O: O | 855
COCS(=O)(=[OH+])NCC(=O)O: O | 836

NC(=O)C1CCC(Cl)CC1:

NC(=[OH+])C1CCC(Cl)CC1: O | 887

CCOCN:

CCOC[NH3+]: N | 893

O=C(C=CC(O)CF)Cc1ccccc1:

OC(C=CC(=[OH+])Cc1ccccc1)CF: O | 892